Computed heats of reaction (isolated molecules, 298.15 K, from a machine-learned potential, ±4 kJ/mol)

reaction	ΔH (kJ/mol)
COc1cccc(OCc2ccccc2)c1 + O[N+](=O)[O-] ⇌ COc1cccc(OCc2ccccc2[N+](=O)[O-])c1 + O	-121.1
COc1cccc(OCc2ccccc2)c1 + ClCl ⇌ COc1cccc(OCc2cccc(Cl)c2)c1 + Cl	-123.3
COc1cccc(OCc2ccccc2)c1 + C ⇌ COc1cccc(OC)c1 + Cc1ccccc1	18.0
COc1cccc(OCc2ccccc2)c1 + ClCl ⇌ COc1ccc(Cl)c(OCc2ccccc2)c1 + Cl	-115.4
COc1cccc(OCc2ccccc2)c1 + O[N+](=O)[O-] ⇌ COc1cccc(OCc2cccc([N+](=O)[O-])c2)c1 + O	-128.1
COc1cccc(OCc2ccccc2)c1 + ClCl ⇌ COc1cccc(OC(Cl)c2ccccc2)c1 + Cl	-129.8
COc1cccc(OCc2ccccc2)c1 + ClCl ⇌ ClCOc1cccc(OCc2ccccc2)c1 + Cl	-124.1
CS(=O)(=O)COc1cccc(C(F)(F)F)c1 + O[N+](=O)[O-] ⇌ CS(=O)(=O)COc1ccc([N+](=O)[O-])c(C(F)(F)F)c1 + O	-91.4
CS(=O)(=O)COc1cccc(C(F)(F)F)c1 + ClCl ⇌ O=S(=O)(CCl)COc1cccc(C(F)(F)F)c1 + Cl	-90.5
CS(=O)(=O)COc1cccc(C(F)(F)F)c1 + ClCl ⇌ CS(=O)(=O)COc1cccc(C(F)(F)F)c1Cl + Cl	-101.2
CS(=O)(=O)COc1cccc(C(F)(F)F)c1 + C ⇌ Cc1cccc(OCS(C)(=O)=O)c1 + FC(F)F	19.5
CS(=O)(=O)COc1cccc(C(F)(F)F)c1 + ClCl ⇌ CS(=O)(=O)COc1cc(Cl)cc(C(F)(F)F)c1 + Cl	-116.8
CS(=O)(=O)COc1cccc(C(F)(F)F)c1 + O[N+](=O)[O-] ⇌ CS(=O)(=O)COc1cc([N+](=O)[O-])cc(C(F)(F)F)c1 + O	-115.7
CS(=O)(=O)COc1cccc(C(F)(F)F)c1 + ClCl ⇌ CS(=O)(=O)C(Cl)Oc1cccc(C(F)(F)F)c1 + Cl	-110.8
CS(=O)(=O)COc1cccc(C(N)=O)c1 + O[N+](=O)[O-] ⇌ CS(=O)(=O)COc1ccc([N+](=O)[O-])c(C(N)=O)c1 + O	-95.0
CS(=O)(=O)COc1cccc(C(N)=O)c1 + ClCl ⇌ CS(=O)(=O)COc1cc(Cl)cc(C(N)=O)c1 + Cl	-119.5
CS(=O)(=O)COc1cccc(C(N)=O)c1 + C ⇌ Cc1cccc(OCS(C)(=O)=O)c1 + NC=O	37.7
CS(=O)(=O)COc1cccc(C(N)=O)c1 + ClCl ⇌ CS(=O)(=O)COc1cc(C(N)=O)ccc1Cl + Cl	-114.1
CS(=O)(=O)COc1cccc(C(N)=O)c1 + O ⇌ CS(=O)(=O)COc1cccc(C(=O)O)c1 + N	5.6
CS(=O)(=O)COc1cccc(C(N)=O)c1 + ClCl ⇌ NC(=O)c1cccc(OCS(=O)(=O)CCl)c1 + Cl	-93.8
CS(=O)(=O)COc1cccc(C(N)=O)c1 + O[N+](=O)[O-] ⇌ CS(=O)(=O)COc1cc(C(N)=O)ccc1[N+](=O)[O-] + O	-104.0
CS(=O)(=O)COc1cccc(C(N)=O)c1 + ClCl ⇌ CS(=O)(=O)C(Cl)Oc1cccc(C(N)=O)c1 + Cl	-107.6